**Conformers of CCc1ccccc1N (computed, isolated molecules, atoms numbered as in the SMILES, hydrogens last, ±0.004 eV)**

conformer,shape,relative energy (eV)
1,C1-C2-C3-C4 102°; C7-C8-N9-H19 153°,0.000
2,C1-C2-C3-C4 -4°; C7-C8-N9-H19 -22°,0.013